**Reaction enthalpies from bond strengths (computed, isolated molecules, 298.15 K, bond dissociation enthalpies in kJ/mol, ±2 kJ/mol)**

CC(=O)ONCB(O)O + ammonia, N -> acetamide, CC(N)=O + ONCB(O)O
Broken: C-O in CC(=O)ONCB(O)O 277, N-H in ammonia, N 449
Formed: C-N in acetamide, CC(N)=O 410, O-H in ONCB(O)O 299
ΔH = 726 - 709 = 17 kJ/mol

CC(=O)ONCC(C)C + chloromethane, CCl -> CNCC(C)C + CC(=O)OCl
Broken: N-O in CC(=O)ONCC(C)C 237, C-Cl in chloromethane, CCl 350
Formed: N-C in CNCC(C)C 338, O-Cl in CC(=O)OCl 197
ΔH = 587 - 535 = 52 kJ/mol

CC(=O)ONCC(N)=O + hydrogen bromide, Br -> CC(=O)ONCBr + formamide, NC=O
Broken: C-C in CC(=O)ONCC(N)=O 354, Br-H in hydrogen bromide, Br 365
Formed: C-Br in CC(=O)ONCBr 288, C-H in formamide, NC=O 393
ΔH = 719 - 681 = 38 kJ/mol